**Geometry and vibrations, calculated (gas phase, Å, at the energy minimum)**

**O=[N+]([O-])c1ccc(C(O)(O)CC(F)(F)F)cc1, C9H8F3NO4**

Frequencies (harmonic, cm-1): 27, 39, 48, 56, 106, 137, 171, 187, 253, 286, 302, 312, 336, 364, 399, 419, 443, 472, 490, 524, 533, 540, 546, 607, 636, 639, 710, 723, 771, 809, 845, 860, 868, 889, 918, 966, 995, 1006, 1035, 1062, 1111, 1120, 1134, 1167, 1196, 1210, 1220, 1286, 1320, 1331, 1346, 1366, 1384, 1386, 1435, 1452, 1469, 1533, 1588, 1651, 1656, 3090, 3149, 3202, 3223, 3236, 3237, 3808, 3821
Zero-point energy: 457 kJ/mol
Entropy at 298.15 K (vibrations below 60 cm^-1 counted as 60): 515.1 J/(mol K)
Rotational constants (GHz): 1.320, 0.188, 0.183

25
O=[N+]([O-])c1ccc(C(O)(O)CC(F)(F)F)cc1
O -2.617 -2.524 -3.522
N -2.027 -1.455 -3.574
O -1.880 -0.786 -4.585
C -1.453 -0.935 -2.325
C -1.588 -1.679 -1.165
C -1.047 -1.180 0.012
C -0.388 0.048 0.017
C 0.232 0.599 1.290
O 0.127 1.998 1.351
O -0.442 -0.003 2.360
C 1.730 0.274 1.292
C 2.535 0.881 2.418
F 1.936 0.727 3.618
F 2.762 2.180 2.259
F 3.726 0.277 2.506
C -0.265 0.775 -1.167
C -0.798 0.287 -2.351
H -2.110 -2.622 -1.195
H -1.147 -1.734 0.933
H -0.811 2.211 1.375
H -0.019 0.287 3.173
H 1.841 -0.806 1.352
H 2.182 0.616 0.364
H 0.240 1.730 -1.157
H -0.719 0.833 -3.278

**NCc1ccc(NO)c(CN)c1, C8H13N3O**

Frequencies (harmonic, cm-1): 39, 94, 103, 146, 156, 211, 233, 245, 287, 305, 318, 352, 385, 432, 459, 484, 550, 578, 651, 724, 750, 769, 835, 860, 866, 908, 930, 953, 966, 999, 1018, 1054, 1066, 1075, 1150, 1166, 1176, 1185, 1244, 1280, 1290, 1307, 1330, 1359, 1389, 1416, 1430, 1462, 1508, 1513, 1519, 1545, 1640, 1652, 1654, 1671, 2992, 3016, 3050, 3064, 3169, 3175, 3227, 3452, 3498, 3500, 3588, 3588, 3831
Zero-point energy: 561 kJ/mol
Entropy at 298.15 K (vibrations below 60 cm^-1 counted as 60): 449.7 J/(mol K)
Rotational constants (GHz): 1.523, 0.591, 0.447

25
NCc1ccc(NO)c(CN)c1
N 0.398 0.047 -3.683
C 0.629 -1.101 -2.805
C 0.591 -0.686 -1.359
C 1.565 -1.105 -0.462
C 1.515 -0.746 0.883
C 0.479 0.054 1.347
N 0.408 0.514 2.677
O 1.203 -0.272 3.555
C -0.517 0.497 0.455
C -1.635 1.374 0.943
N -2.404 0.692 1.996
C -0.444 0.119 -0.877
H 1.145 0.720 -3.571
H 0.405 -0.245 -4.651
H -0.167 -1.821 -3.001
H 1.578 -1.616 -2.993
H 2.379 -1.728 -0.812
H 2.270 -1.087 1.573
H -0.553 0.442 3.004
H 1.809 0.371 3.927
H -1.220 2.282 1.388
H -2.246 1.673 0.087
H -2.841 -0.137 1.614
H -3.146 1.291 2.334
H -1.201 0.466 -1.568

**CO[C@]12CCC[C@H]1S[C@@H]1CC[C@H]1C2, C11H18OS**

Frequencies (harmonic, cm-1): 86, 114, 122, 154, 192, 215, 252, 264, 287, 306, 326, 365, 396, 451, 486, 494, 568, 587, 650, 700, 738, 776, 835, 838, 879, 894, 899, 926, 946, 993, 1000, 1018, 1031, 1042, 1046, 1082, 1093, 1128, 1143, 1152, 1168, 1181, 1191, 1213, 1223, 1228, 1238, 1252, 1257, 1262, 1287, 1290, 1304, 1315, 1322, 1334, 1341, 1348, 1361, 1424, 1477, 1481, 1490, 1492, 1500, 1507, 1508, 1521, 1524, 3008, 3030, 3033, 3052, 3058, 3062, 3065, 3067, 3073, 3074, 3074, 3087, 3097, 3109, 3125, 3126, 3135, 3141
Zero-point energy: 723 kJ/mol
Entropy at 298.15 K (vibrations below 60 cm^-1 counted as 60): 444.6 J/(mol K)
Rotational constants (GHz): 1.045, 0.594, 0.576

31
CO[C@]12CCC[C@H]1S[C@@H]1CC[C@H]1C2
C -0.500 1.811 -2.390
O -1.109 1.093 -1.340
C -0.364 0.936 -0.142
C -0.296 2.213 0.700
C 0.862 1.983 1.686
C 1.757 0.896 1.040
C 1.148 0.640 -0.344
S 1.627 -0.932 -1.130
C 0.561 -1.926 -0.086
C 0.062 -3.356 -0.351
C -1.254 -2.907 0.355
C -0.894 -1.473 -0.092
C -1.121 -0.166 0.620
H 0.318 1.245 -2.841
H -0.130 2.788 -2.068
H -1.273 1.966 -3.138
H -0.079 3.060 0.048
H -1.249 2.410 1.190
H 0.487 1.643 2.650
H 1.414 2.903 1.869
H 1.746 -0.016 1.634
H 2.797 1.204 0.951
H 1.532 1.399 -1.027
H 0.940 -1.891 0.939
H 0.630 -4.180 0.072
H -0.112 -3.525 -1.412
H -1.174 -3.028 1.436
H -2.192 -3.330 0.006
H -1.201 -1.365 -1.134
H -2.171 0.131 0.647
H -0.761 -0.224 1.650

**Fc1ccc2cccc(Cl)c2c1, C10H6ClF**

Frequencies (harmonic, cm-1): 98, 153, 186, 210, 324, 350, 385, 422, 465, 490, 521, 525, 552, 655, 685, 719, 755, 786, 841, 847, 889, 918, 923, 972, 987, 1010, 1078, 1145, 1163, 1183, 1229, 1252, 1278, 1349, 1394, 1409, 1478, 1487, 1550, 1619, 1643, 1680, 3185, 3189, 3203, 3216, 3219, 3228
Zero-point energy: 340 kJ/mol
Entropy at 298.15 K (vibrations below 60 cm^-1 counted as 60): 391.1 J/(mol K)
Rotational constants (GHz): 1.215, 0.713, 0.449

18
Fc1ccc2cccc(Cl)c2c1
F -1.106 -1.744 3.180
C -0.577 -1.277 2.039
C 0.480 -2.004 1.468
C 1.034 -1.545 0.303
C 0.559 -0.364 -0.320
C 1.131 0.110 -1.525
C 0.658 1.250 -2.118
C -0.404 1.968 -1.533
C -0.967 1.526 -0.365
Cl -2.265 2.435 0.332
C -0.513 0.347 0.285
C -1.079 -0.135 1.490
H 0.829 -2.902 1.955
H 1.849 -2.085 -0.160
H 1.948 -0.444 -1.967
H 1.096 1.610 -3.038
H -0.780 2.868 -1.996
H -1.893 0.387 1.969

**C#C[C@H]1CN1, C4H5N**

Frequencies (harmonic, cm-1): 196, 208, 508, 526, 627, 672, 785, 835, 933, 966, 1026, 1115, 1148, 1197, 1257, 1301, 1398, 1512, 2177, 3139, 3181, 3236, 3464, 3518
Zero-point energy: 209 kJ/mol
Entropy at 298.15 K (vibrations below 60 cm^-1 counted as 60): 295.6 J/(mol K)
Rotational constants (GHz): 17.012, 3.435, 3.290

10
C#C[C@H]1CN1
C -0.802 1.841 -1.141
C -0.185 1.079 -0.439
C 0.564 0.162 0.381
C -0.093 -1.083 0.852
N 0.947 -1.150 -0.178
H -1.343 2.518 -1.754
H 1.328 0.609 0.999
H -1.121 -1.235 0.558
H 0.193 -1.493 1.809
H 0.512 -1.248 -1.088

**O/N=C/n1cccn1, C4H5N3O**

Frequencies (harmonic, cm-1): 91, 149, 171, 349, 372, 413, 479, 620, 661, 772, 844, 866, 906, 930, 946, 992, 1009, 1062, 1103, 1227, 1255, 1304, 1373, 1430, 1449, 1504, 1564, 1714, 3201, 3258, 3275, 3292, 3850
Zero-point energy: 254 kJ/mol
Entropy at 298.15 K (vibrations below 60 cm^-1 counted as 60): 346.2 J/(mol K)
Rotational constants (GHz): 8.169, 1.192, 1.040

13
O/N=C/n1cccn1
O -3.293 -0.472 0.675
N -2.071 0.177 0.467
C -1.172 -0.680 0.197
N 0.129 -0.257 -0.049
C 0.634 1.006 -0.047
C 1.966 0.889 -0.351
C 2.176 -0.499 -0.521
N 1.064 -1.192 -0.339
H -3.884 0.258 0.869
H -1.327 -1.748 0.137
H 0.006 1.850 0.167
H 2.684 1.683 -0.438
H 3.087 -1.015 -0.769